# Bond lengths and angles, calculated (isolated molecules, atoms numbered as in the SMILES, hydrogens last)

## c1cc2c(nn1)C[C@@H]1NCCC[C@H]1C2

bond: length (Å)
C1:C2: 1.389
C2:C3: 1.381
C3:C4: 1.402
C4:N5: 1.336
N5:N6: 1.329
C4-C7: 1.502
C7-C8: 1.519
C8-N9: 1.455
N9-C10: 1.457
C10-C11: 1.519
C11-C12: 1.524
C12-C13: 1.525
C13-C14: 1.524
N6:C1: 1.331
C13-C8: 1.526
C14-C3: 1.504

angle: value (degrees)
C2-C1-N6: 123.5
C1-C2-C3: 118.1
C2-C3-C4: 116.0
C2-C3-C14: 122.4
C4-C3-C14: 121.6
C3-C4-N5: 123.1
C3-C4-C7: 121.3
N5-C4-C7: 115.6
C4-N5-N6: 120.4
N5-N6-C1: 118.9
C4-C7-C8: 112.9
C7-C8-N9: 109.0
C7-C8-C13: 110.3
N9-C8-C13: 109.6

## C#C[C@@H](N)c1noc(CC)n1

bond: length (Å)
C1#C2: 1.205
C2-C3: 1.473
C3-N4: 1.461
C3-C5: 1.496
C5:N6: 1.300
N6:O7: 1.403
O7:C8: 1.338
C8-C9: 1.484
C9-C10: 1.529
C8:N11: 1.296
N11:C5: 1.374

angle: value (degrees)
C1-C2-C3: 178.0
C2-C3-N4: 114.3
C2-C3-C5: 110.0
N4-C3-C5: 107.9
C3-C5-N6: 122.4
C3-C5-N11: 122.4
N6-C5-N11: 115.2
C5-N6-O7: 103.0
N6-O7-C8: 106.5
O7-C8-C9: 117.9
O7-C8-N11: 113.5
C9-C8-N11: 128.6
C8-C9-C10: 111.2
C8-N11-C5: 101.9